Computed conformers of C=C(CO/C=C\C(F)(F)F)C(N)=O (gas phase, atoms numbered as in the SMILES, hydrogens last, from a machine-learned potential, ±0.4 kJ/mol):

conformer: shape, ΔE (kJ/mol)
- 1: C1-C2-C3-O4 -122°; C2-C3-O4-C5 68°; C3-O4-C5-C6 -168°; C5-C6-C7-F8 -69°; C1-C2-C11-N12 168°, 0.00
- 2: C1-C2-C3-O4 -119°; C2-C3-O4-C5 177°; C3-O4-C5-C6 163°; C5-C6-C7-F8 69°; C1-C2-C11-N12 167°, 4.13
- 3: C1-C2-C3-O4 -4°; C2-C3-O4-C5 -83°; C3-O4-C5-C6 165°; C5-C6-C7-F8 -178°; C1-C2-C11-N12 -24°, 4.88
- 4: C1-C2-C3-O4 -116°; C2-C3-O4-C5 -100°; C3-O4-C5-C6 178°; C5-C6-C7-F8 -114°; C1-C2-C11-N12 32°, 7.98